**Tautomeric equilibria, calculated (gas phase, 298.15 K, ±2 kJ/mol)**

tautomer A: tautomer B | ΔH (A to B) (kJ/mol) | ΔG (A to B) (kJ/mol)
CC(=O)OC(O)C(=O)OCN(C)C: C=C(O)OC(O)=C(O)OCN(C)C | 233 | 235
CC(=O)OC(O)C(=O)OCN(C)C: C=C(O)OC(O)C(=O)OCN(C)C | 120 | 122
CC(=O)OC(O)C(=O)OCN(C)C: CC(=O)OC(O)=C(O)OCN(C)C | 126 | 125
CC(=O)OC(O)C(=O)OCN(C)C: C=C(O)OC(=O)C(O)OCN(C)C | 129 | 131
CC(=O)OC(O)C(=O)OCO: CC(=O)OC(O)=C(O)OCO | 122 | 124
CC(=O)OC(O)C(=O)OCO: CC(=O)OC(=O)C(O)OCO | 50 | 49
CC(=O)OC(O)C(=O)OCO: C=C(O)OC(O)C(=O)OCO | 115 | 117
CC(=O)OC(O)C(=O)OCO: C=C(O)OC(=O)C(O)OCO | 125 | 126
CC(=O)OC(O)C(=O)OCS: CC(=O)OC(O)=C(O)OCS | 133 | 130
CC(=O)OC(O)C(=O)OCS: C=C(O)OC(O)=C(O)OCS | 226 | 227
CC(=O)OC(O)C(=O)OCS: C=C(O)OC(=O)C(O)OCS | 120 | 120
CC(=O)OC(O)C(=O)OCS: CC(=O)OC(=O)C(O)OCS | 45 | 42
CC(=O)OCOC(=O)C(O)C#N: C=C(O)OCOC(O)C(=O)C#N | 171 | 176
CC(=O)OCOC(=O)C(O)C#N: C=C(O)OCOC(O)=C(O)C#N | 180 | 185
CC(=O)OCOC(=O)C(O)C#N: CC(=O)OCOC(O)C(=O)C#N | 58 | 59
CC(=O)OCOC(=O)C(O)C#N: CC(=O)OCOC(O)=C(O)C#N | 67 | 69
CC(=O)OCOC(=O)C(O)C(=O)O: C=C(O)OCOC(=O)C(=O)C(O)O | 195 | 192
CC(=O)OCOC(=O)C(O)C(=O)O: CC(=O)OCOC(O)C(=O)C(=O)O | 76 | 72
CC(=O)OCOC(=O)C(O)C(=O)O: C=C(O)OCOC(O)=C(O)C(=O)O | 167 | 170
CC(=O)OCOC(=O)C(O)C(=O)O: C=C(O)OCOC(O)C(=O)C(=O)O | 188 | 186
CC(=O)OCOC(=O)C(O)C(C)(C)C: C=C(O)OCOC(O)C(=O)C(C)(C)C | 152 | 155
CC(=O)OCOC(=O)C(O)C(C)(C)C: CC(=O)OCOC(O)C(=O)C(C)(C)C | 48 | 48
CC(=O)OCOC(=O)C(O)C(C)(C)C: C=C(O)OCOC(=O)C(O)C(C)(C)C | 110 | 112
CC(=O)OCOC(=O)C(O)C(C)(C)C: CC(=O)OCOC(O)=C(O)C(C)(C)C | 111 | 112
CC(=O)OCOC(=O)C(O)C(C)C: C=C(O)OCOC(O)C(O)=C(C)C | 203 | 211
CC(=O)OCOC(=O)C(O)C(C)C: C=C(O)OCOC(O)C(=O)C(C)C | 160 | 166
CC(=O)OCOC(=O)C(O)C(C)C: CC(=O)OCOC(O)C(=O)C(C)C | 54 | 52
CC(=O)OCOC(=O)C(O)C(C)C: CC(=O)OCOC(O)=C(O)C(C)C | 98 | 98
CC(=O)OCOC(=O)C(O)C1CC1: C=C(O)OCOC(O)C(O)=C1CC1 | 248 | 250
CC(=O)OCOC(=O)C(O)C1CC1: C=C(O)OCOC(=O)C(O)C1CC1 | 109 | 114
CC(=O)OCOC(=O)C(O)C1CC1: C=C(O)OCOC(O)=C(O)C1CC1 | 206 | 209
CC(=O)OCOC(=O)C(O)C1CC1: CC(=O)OCOC(O)C(=O)C1CC1 | 40 | 41
CC(=O)OCOC(=O)C(O)C=O: CC(=O)OCOC(=O)C(O)=CO | -6 | -7
CC(=O)OCOC(=O)C(O)C=O: C=C(O)OCOC(O)=C(O)C=O | 149 | 154
CC(=O)OCOC(=O)C(O)C=O: CC(=O)OCOC(O)C(=O)C=O | 70 | 67
CC(=O)OCOC(=O)C(O)C=O: C=C(O)OCOC(O)C(=O)C=O | 179 | 177
CC(=O)OCOC(=O)C(O)CN: C=C(O)OCOC(O)=C(O)CN | 195 | 198
CC(=O)OCOC(=O)C(O)CN: C=C(O)OCOC(O)C(O)=CN | 193 | 192
CC(=O)OCOC(=O)C(O)CN: CC(=O)OCOC(O)C(O)=CN | 89 | 85
CC(=O)OCOC(=O)C(O)CN: C=C(O)OCOC(=O)C(O)CN | 114 | 119
CC(=O)OCOC(=O)C(O)CO: C=C(O)OCOC(=O)C(O)CO | 109 | 111
CC(=O)OCOC(=O)C(O)CO: C=C(O)OCOC(O)=C(O)CO | 216 | 221
CC(=O)OCOC(=O)C(O)CO: CC(=O)OCOC(O)=C(O)CO | 103 | 103
CC(=O)OCOC(=O)C(O)CO: C=C(O)OCOC(O)C(=O)CO | 160 | 164
CC(=O)OCOC(=O)C(O)Cc1ccccc1: C=C(O)OCOC(O)C(=O)Cc1ccccc1 | 150 | 154
CC(=O)OCOC(=O)C(O)Cc1ccccc1: C=C(O)OCOC(=O)C(O)Cc1ccccc1 | 107 | 110
CC(=O)OCOC(=O)C(O)Cc1ccccc1: CC(=O)OCOC(O)C(O)=Cc1ccccc1 | 77 | 77
CC(=O)OCOC(=O)C(O)Cc1ccccc1: CC(=O)OCOC(O)C(=O)Cc1ccccc1 | 46 | 45